Computed electron affinities of radicals (isolated molecules, 298.15 K, from a machine-learned potential, ±0.5 kcal/mol)

{"radical": "[NH]Cc1ccc(Br)cn1", "anion": "[NH-]Cc1ccc(Br)cn1", "electron_affinity_kcal_per_mol": 29.7}
{"radical": "N#C[CH]BCS", "anion": "N#C[CH-]BCS", "electron_affinity_kcal_per_mol": 69.2}
{"radical": "[NH]S(=O)(=O)c1ccc2nsnc2c1", "anion": "[NH-]S(=O)(=O)c1ccc2nsnc2c1", "electron_affinity_kcal_per_mol": 86.4}